## Conformers, calculated (isolated molecules, atoms numbered as in the SMILES, hydrogens last, ±0.4 kJ/mol)

### C=C[C@@H](S)S/C=C/CC#N

{"conformer": "1", "shape": "C1-C2-C3-S4 125°; C2-C3-S4-H15 175°; C2-C3-S5-C6 67°; C3-S5-C6-C7 -176°; C6-C7-C8-C9 0°", "energy_above_the_lowest_kj_per_mol": 0.00}
{"conformer": "2", "shape": "C1-C2-C3-S4 127°; C2-C3-S4-H15 -41°; C2-C3-S5-C6 69°; C3-S5-C6-C7 151°; C6-C7-C8-C9 6°", "energy_above_the_lowest_kj_per_mol": 1.87}
{"conformer": "3", "shape": "C1-C2-C3-S4 122°; C2-C3-S4-H15 -61°; C2-C3-S5-C6 177°; C3-S5-C6-C7 146°; C6-C7-C8-C9 2°", "energy_above_the_lowest_kj_per_mol": 2.64}
{"conformer": "4", "shape": "C1-C2-C3-S4 123°; C2-C3-S4-H15 61°; C2-C3-S5-C6 58°; C3-S5-C6-C7 143°; C6-C7-C8-C9 124°", "energy_above_the_lowest_kj_per_mol": 3.18}
{"conformer": "5", "shape": "C1-C2-C3-S4 -6°; C2-C3-S4-H15 173°; C2-C3-S5-C6 -61°; C3-S5-C6-C7 177°; C6-C7-C8-C9 121°", "energy_above_the_lowest_kj_per_mol": 5.28}

### C=C[C@@H](S)S/C=C\CC#N

{"conformer": "1", "shape": "C1-C2-C3-S4 122°; C2-C3-S4-H15 60°; C2-C3-S5-C6 59°; C3-S5-C6-C7 151°; C6-C7-C8-C9 -146°", "energy_above_the_lowest_kj_per_mol": 0.00}
{"conformer": "2", "shape": "C1-C2-C3-S4 -8°; C2-C3-S4-H15 175°; C2-C3-S5-C6 -61°; C3-S5-C6-C7 155°; C6-C7-C8-C9 -145°", "energy_above_the_lowest_kj_per_mol": 1.41}
{"conformer": "3", "shape": "C1-C2-C3-S4 115°; C2-C3-S4-H15 173°; C2-C3-S5-C6 -62°; C3-S5-C6-C7 146°; C6-C7-C8-C9 -140°", "energy_above_the_lowest_kj_per_mol": 2.34}
{"conformer": "4", "shape": "C1-C2-C3-S4 115°; C2-C3-S4-H15 172°; C2-C3-S5-C6 -62°; C3-S5-C6-C7 147°; C6-C7-C8-C9 -142°", "energy_above_the_lowest_kj_per_mol": 2.34}
{"conformer": "5", "shape": "C1-C2-C3-S4 121°; C2-C3-S4-H15 -69°; C2-C3-S5-C6 171°; C3-S5-C6-C7 -151°; C6-C7-C8-C9 142°", "energy_above_the_lowest_kj_per_mol": 3.28}

### S[C@@H]1C[N@]1S

{"conformer": "1", "shape": "H6-S1-C2-C3 152°; C3-N4-S5-H10 -40°", "energy_above_the_lowest_kj_per_mol": 0.00}
{"conformer": "2", "shape": "H6-S1-C2-C3 -28°; C3-N4-S5-H10 -44°", "energy_above_the_lowest_kj_per_mol": 9.67}
{"conformer": "3", "shape": "H6-S1-C2-C3 28°; C3-N4-S5-H10 -170°", "energy_above_the_lowest_kj_per_mol": 11.25}
{"conformer": "4", "shape": "H6-S1-C2-C3 -69°; C3-N4-S5-H10 142°", "energy_above_the_lowest_kj_per_mol": 12.16}

### N#Cc1ccc(C/C(O)=C\B(O)O)cc1

{"conformer": "1", "shape": "C5-C6-C7-C8 -89°; C6-C7-C8-O9 74°; C7-C8-O9-H20 -176°; C8-C10-B11-O12 -173°; C10-B11-O12-H22 2°", "energy_above_the_lowest_kj_per_mol": 0.00}
{"conformer": "2", "shape": "C5-C6-C7-C8 91°; C6-C7-C8-O9 73°; C7-C8-O9-H20 -177°; C8-C10-B11-O12 -174°; C10-B11-O12-H22 -179°", "energy_above_the_lowest_kj_per_mol": 11.04}
{"conformer": "3", "shape": "C5-C6-C7-C8 95°; C6-C7-C8-O9 76°; C7-C8-O9-H20 -176°; C8-C10-B11-O12 3°; C10-B11-O12-H22 -178°", "energy_above_the_lowest_kj_per_mol": 11.09}
{"conformer": "4", "shape": "C5-C6-C7-C8 130°; C6-C7-C8-O9 88°; C7-C8-O9-H20 -178°; C8-C10-B11-O12 -145°; C10-B11-O12-H22 5°", "energy_above_the_lowest_kj_per_mol": 17.73}

### CC(=O)[C@@H]1CCCC[C@@H]1C=O

{"conformer": "1", "shape": "C1-C2-C4-C5 -94°; C8-C9-C10-O11 -135°; C2 on C4 axial; C10 on C9 equatorial", "energy_above_the_lowest_kj_per_mol": 0.00}
{"conformer": "2", "shape": "C1-C2-C4-C5 -16°; C8-C9-C10-O11 -128°; C2 on C4 equatorial; C10 on C9 axial", "energy_above_the_lowest_kj_per_mol": 0.49}
{"conformer": "3", "shape": "C1-C2-C4-C5 -45°; C8-C9-C10-O11 14°; C2 on C4 equatorial; C10 on C9 axial", "energy_above_the_lowest_kj_per_mol": 6.54}
{"conformer": "4", "shape": "C1-C2-C4-C5 -179°; C8-C9-C10-O11 125°; C2 on C4 equatorial; C10 on C9 axial", "energy_above_the_lowest_kj_per_mol": 11.98}

### CC(=O)[C@@H]1CCCC[C@H]1C=O

{"conformer": "1", "shape": "C1-C2-C4-C5 -97°; C8-C9-C10-O11 122°; C2 on C4 equatorial; C10 on C9 equatorial", "energy_above_the_lowest_kj_per_mol": 0.00}
{"conformer": "2", "shape": "C1-C2-C4-C5 -50°; C8-C9-C10-O11 134°; C2 on C4 axial; C10 on C9 axial", "energy_above_the_lowest_kj_per_mol": 7.43}
{"conformer": "3", "shape": "C1-C2-C4-C5 90°; C8-C9-C10-O11 130°; C2 on C4 equatorial; C10 on C9 equatorial", "energy_above_the_lowest_kj_per_mol": 13.51}